Length of the C-S bond by substituent (computed, isolated molecules)

substituent: molecule, length of the C-S bond (Å)
- methylsulfonyl: CS(=O)(=O)CC(=O)S, 1.766
- trifluoromethoxy: O=C(S)COC(F)(F)F, 1.773
- hydroxy: O=C(S)CO, 1.773
- dimethylamino: CN(C)CC(=O)S, 1.774
- formyl: O=CCC(=O)S, 1.776
- methylthio: CSCC(=O)S, 1.776
- nitro: O=C(S)C[N+](=O)[O-], 1.778
- fluoromethyl: O=C(S)CCF, 1.779
- 4-cyanophenyl: N#Cc1ccc(CC(=O)S)cc1, 1.781
- mercapto: O=C(S)CS, 1.781
- benzyl: O=C(S)CCc1ccccc1, 1.782
- chloromethyl: O=C(S)CCCl, 1.785
- phenyl: O=C(S)Cc1ccccc1, 1.785
- silyl: O=C(S)C[SiH3], 1.785
- 2-furyl: O=C(S)Cc1ccco1, 1.786
- isopropyl: CC(C)CC(=O)S, 1.789
- amino: NCC(=O)S, 1.790
- dimethylphosphino: CP(C)CC(=O)S, 1.791
- cyclobutyl: O=C(S)CC1CCC1, 1.794
- trimethylsilyl: C[Si](C)(C)CC(=O)S, 1.794